**Calculated isomers (isolated molecules, 298.15 K)**

C15H23N5O2S (±0.014 eV)

| isomer | enthalpy above the lowest of these (eV) |
| --- | --- |
| O=S(=O)(Nc1ccncn1)[C@H]1CCC[C@H]2NCN[C@]23CCC[C@@H]13 | 0.000 |
| O=S(=O)(Nc1ccncn1)[C@H]1CCC[C@H]2NCN[C@@]23CCC[C@@H]13 | 0.113 |
| O=S(=O)(Nc1ccncn1)[C@H]1CCC[C@H]2NCN[C@]23CCC[C@H]13 | 0.155 |
| O=S(=O)(Nc1ccncn1)[C@H]1CCC[C@H]2NCN[C@@]23CCC[C@H]13 | 0.640 |

C5H7NO (±0.007 eV)

| isomer | enthalpy above the lowest of these (eV) |
| --- | --- |
| C#C/C=N\CCO | 0.000 |
| C#C/C=N/CCO | 0.020 |

C16H18FNO2S (±0.04 eV)

| isomer | enthalpy above the lowest of these (eV) |
| --- | --- |
| CSC[C@H](CO)c1cc(F)cc(OCc2ccncc2)c1 | 0.000 |
| CCOc1cnccc1[C@H](CF)c1cccc(OCS)c1 | 0.199 |

C7H12N2 (±0.008 eV)

| isomer | enthalpy above the lowest of these (eV) |
| --- | --- |
| CN(C)C/C=C/CC#N | 0.000 |
| CN(C)C/C=C\CC#N | 0.075 |

C14H15NO2S (±0.03 eV)

| isomer | enthalpy above the lowest of these (eV) |
| --- | --- |
| CC(=O)O[C@H](Cc1ccc(N)cc1)c1cccs1 | 0.000 |
| CCc1cc(O)cc2cc(S)c(C(=O)CN)cc12 | 0.113 |
| C[C@H](Cc1ccncc1)OC(=O)Cc1cccs1 | 0.251 |
| CS(=O)(=O)[C@H](c1ccccc1)c1ccc(N)cc1 | 0.451 |
| Cc1cccc(S(=O)(=O)NCc2ccccc2)c1 | 0.531 |
| CS(=O)(=O)CNc1cccc(-c2ccccc2)c1 | 0.615 |
| COc1ccc(CN(C=O)Cc2cccs2)cc1 | 0.943 |
| CS(=O)(=O)[C@H]1C=CCC[C@@H]1c1ccc(C#N)cc1 | 1.081 |

C5H10N2O2 (±0.018 eV)

| isomer | enthalpy above the lowest of these (eV) |
| --- | --- |
| CC(=N)OCNC(C)=O | 0.000 |
| C=CCNC(=O)OCN | 0.512 |
| C=CCOC(=O)NCN | 0.589 |
| N=C(CCN)OCC=O | 1.131 |
| N#CCCOCOCN | 1.355 |
| O=[N+]([O-])[C@H]1CCCCN1 | 2.864 |
| O=[N+]([O-])C1CCNCC1 | 3.040 |
| O=[N+]([O-])N1CCCCC1 | 3.472 |

C7H12N3O2P (±0.01 eV)

| isomer | enthalpy above the lowest of these (eV) |
| --- | --- |
| CP(C)[C@H]1N[C@H]([N+](=O)[O-])C[C@@H]1C#N | 0.000 |
| CP(C)[C@H]1N[C@H]([N+](=O)[O-])C[C@H]1C#N | 0.024 |
| CP(C)[C@H]1N[C@@H]([N+](=O)[O-])C[C@@H]1C#N | 0.036 |
| CP(C)[C@H]1N[C@@H]([N+](=O)[O-])C[C@H]1C#N | 0.121 |

C8H14N2 (±0.009 eV)

| isomer | enthalpy above the lowest of these (eV) |
| --- | --- |
| N#CC[C@H]1CCC[C@@H]1CN | 0.000 |
| N#CC[C@H]1CCC[C@H]1CN | 0.086 |